# Electron affinities of radicals, computed (gas phase, 298.15 K, machine-learned potential, ±2 kJ/mol)

radical: anion; electron affinity (kJ/mol)
- COC[N]CC(F)(F)F: COC[N-]CC(F)(F)F; 177